## Molecules in contact (computed, isolated molecules, best geometry found, against the relaxed molecules far apart, ±0.004 eV)

pair: binding energy (eV) | closest contact
NCBCCF with ethylene (C=C): 0.078 | H···H 2.67 Å